**House of single atoms of C and F, C8F8, computed**

Start (Å):
F (-2.59, -0.04, 0.08); F (-1.34, -0.05, 0.04); C (-0.19, -0.01, -0.02); F (1.01, -0.02, -0.17); F (2.28, -0.06, 0.05); C (2.68, 0.95, -0.01); C (2.57, 2.13, -0.03); C (2.67, 3.39, 0.00); C (1.91, 4.40, -0.05); F (0.90, 5.11, 0.10); C (0.02, 6.01, -0.01); F (-0.67, 5.28, -0.05); F (-1.74, 4.53, -0.00); C (-2.41, 3.66, -0.05); C (-2.58, 2.48, -0.10); F (-2.70, 1.22, 0.06)

Relaxed: C4F2, CF3, C2F2 and CF
Energy released: 1530 kcal/mol, ±2%